**Electron affinities of radicals, computed (isolated molecules, 298.15 K, ±0.02 eV)**

{"radical": "Cc1cocc1C[O]", "anion": "Cc1cocc1C[O-]", "electron_affinity_ev": 2.082}
{"radical": "Cc1cocc1[NH]", "anion": "Cc1cocc1[NH-]", "electron_affinity_ev": 1.146}